**Conformers, calculated (isolated molecules, atoms numbered as in the SMILES, hydrogens last, ±0.4 kJ/mol)**

**CC(=O)C[C@H](O)/C=C/C(N)=O**

conformer: shape | relative energy (kJ/mol)
1: C1-C2-C4-C5 -174°; C2-C4-C5-O6 -61°; C4-C5-O6-H18 63°; C4-C5-C7-C8 121°; C7-C8-C9-N10 -178°; hydrogen bond O6-H···O3 2.07 Å | 0.0
2: C1-C2-C4-C5 -177°; C2-C4-C5-O6 -62°; C4-C5-O6-H18 64°; C4-C5-C7-C8 115°; C7-C8-C9-N10 -27°; hydrogen bond O6-H···O3 2.09 Å | 10.3
3: C1-C2-C4-C5 164°; C2-C4-C5-O6 60°; C4-C5-O6-H18 -57°; C4-C5-C7-C8 -115°; C7-C8-C9-N10 174°; hydrogen bond O6-H···O3 2.02 Å | 11.8
4: C1-C2-C4-C5 166°; C2-C4-C5-O6 61°; C4-C5-O6-H18 -57°; C4-C5-C7-C8 -107°; C7-C8-C9-N10 23°; hydrogen bond O6-H···O3 2.04 Å | 12.9
5: C1-C2-C4-C5 -165°; C2-C4-C5-O6 -167°; C4-C5-O6-H18 -176°; C4-C5-C7-C8 -108°; C7-C8-C9-N10 -177° | 13.2

**CC(=O)C[C@H](O)/C=C\C(N)=O**

1: C1-C2-C4-C5 -164°; C2-C4-C5-O6 -64°; C4-C5-O6-H18 61°; C4-C5-C7-C8 -80°; C7-C8-C9-N10 -169°; hydrogen bond O6-H···O3 2.04 Å | 0.0
2: C1-C2-C4-C5 170°; C2-C4-C5-O6 61°; C4-C5-O6-H18 -57°; C4-C5-C7-C8 -82°; C7-C8-C9-N10 -167°; hydrogen bond O6-H···O3 2.07 Å | 3.4
3: C1-C2-C4-C5 169°; C2-C4-C5-O6 61°; C4-C5-O6-H18 -57°; C4-C5-C7-C8 -80°; C7-C8-C9-N10 -171°; hydrogen bond O6-H···O3 2.07 Å | 3.4
4: C1-C2-C4-C5 177°; C2-C4-C5-O6 -175°; C4-C5-O6-H18 170°; C4-C5-C7-C8 -173°; C7-C8-C9-N10 162°; hydrogen bond O6-H···O11 1.89 Å | 5.5
5: C1-C2-C4-C5 169°; C2-C4-C5-O6 60°; C4-C5-O6-H18 -62°; C4-C5-C7-C8 -160°; C7-C8-C9-N10 -30°; hydrogen bond O6-H···O3 2.03 Å; hydrogen bond N10-H···O6 1.98 Å | 6.6